## Vibrations of C=C[C@@H](OC(=O)CC(=O)O)C(C)=O, C8H10O5 (calculated, isolated molecules, harmonic)

Vibrational wavenumbers, cm⁻¹: 29, 39, 62, 76, 91, 104, 117, 128, 217, 247, 280, 311, 369, 381, 409, 460, 506, 566, 620, 637, 656, 693, 782, 804, 856, 892, 959, 963, 969, 977, 988, 1018, 1034, 1077, 1187, 1200, 1211, 1240, 1276, 1286, 1315, 1356, 1395, 1403, 1440, 1457, 1465, 1475, 1485, 1694, 1755, 1796, 1844, 3046, 3062, 3085, 3121, 3150, 3150, 3170, 3178, 3246, 3541
Zero-point energy: 4.795 eV
Entropy at 298.15 K (vibrations below 60 cm^-1 counted as 60): 496.2 J/(mol K)
Rotational constants (GHz): 1.626, 0.399, 0.360